Calculated tautomers (isolated molecules, 298.15 K, ±2 kJ/mol)

tautomer A,tautomer B,ΔH (A to B) (kJ/mol),ΔG (A to B) (kJ/mol),B at equilibrium (%)
C=CC(N)C(=O)NCS(C)(=O)=O,C=CC(N)=C(O)NCS(C)(=O)=O,88,87,<1
C=CC(N)C(=O)NCS(C)(=O)=O,C=CC(=N)C(O)NCS(C)(=O)=O,84,83,<1
C=CC(N)C(=O)NCS(C)(=O)=O,C=CC(N)C(O)=NCS(C)(=O)=O,58,57,<1